**Bond dissociation enthalpy by substituent, computed (isolated molecules, 298.15 K, from a machine-learned potential, ±3 kJ/mol)**

substituent: molecule; product; bond dissociation enthalpy (kJ/mol)
amino: Nc1cccc(NC(=O)CCc2ccccc2)c1; Nc1cccc(N[C]=O)c1 + [CH2]Cc1ccccc1; 374
methyl: Cc1cccc(NC(=O)CCc2ccccc2)c1; Cc1cccc(N[C]=O)c1 + [CH2]Cc1ccccc1; 374
H: O=C(CCc1ccccc1)Nc1ccccc1; O=[C]Nc1ccccc1 + [CH2]Cc1ccccc1; 375
fluoro: O=C(CCc1ccccc1)Nc1cccc(F)c1; O=[C]Nc1cccc(F)c1 + [CH2]Cc1ccccc1; 377
bromo: O=C(CCc1ccccc1)Nc1cccc(Br)c1; O=[C]Nc1cccc(Br)c1 + [CH2]Cc1ccccc1; 379

trimethylsilyl: C[Si](C)(C)c1cccc(Br)c1; C[Si](C)(C)c1[c]ccc(Br)c1 + [H]; 466
vinyl: C=Cc1cccc(Br)c1; C=Cc1[c]ccc(Br)c1 + [H]; 472
carboxymethyl: O=C(O)Cc1cccc(Br)c1; O=C(O)Cc1[c]ccc(Br)c1 + [H]; 475
amino: Nc1cccc(Br)c1; Nc1[c]ccc(Br)c1 + [H]; 476
2-furyl: Brc1cccc(-c2ccco2)c1; Brc1cc[c]c(-c2ccco2)c1 + [H]; 479

carboxy: CC(C)c1ccc2cccc(C(=O)O)c2c1; CC(C)c1[c]c2c(C(=O)O)cccc2cc1 + [H]; 467
cyclopropyl: CC(C)c1ccc2cccc(C3CC3)c2c1; CC(C)c1[c]c2c(C3CC3)cccc2cc1 + [H]; 470
trifluoromethyl: CC(C)c1ccc2cccc(C(F)(F)F)c2c1; CC(C)c1[c]c2c(C(F)(F)F)cccc2cc1 + [H]; 471
bromo: CC(C)c1ccc2cccc(Br)c2c1; CC(C)c1[c]c2c(Br)cccc2cc1 + [H]; 472
methoxy: COc1cccc2ccc(C(C)C)cc12; COc1cccc2ccc(C(C)C)[c]c12 + [H]; 475